Acidities (computed, isolated molecules, 298.15 K, from a machine-learned potential, ±0.5 kcal/mol)

**CCC(O)COP(=O)(O)O**

ion formed: atom; deprotonation enthalpy (kcal/mol)
- CCC(O)COP(=O)([O-])O: O; 323.0

**CN(C)C(CO)OP(=O)(O)O**

- CN(C)C(CO)OP(=O)([O-])O: O; 321.4

**CN(C)C(O)COP(=O)(O)O**

- CN(C)C(O)COP(=O)([O-])O: O; 328.9

**COC(=O)C(O)COP(=O)(O)O**

- COC(=O)C(O)COP(=O)([O-])O: O; 320.0

**COC(O)COP(=O)(O)O**

- COC(O)COP(=O)([O-])O: O; 323.8

**COc1ccc(C(CO)OP(=O)(O)O)cc1**

- COc1ccc(C(CO)OP(=O)([O-])O)cc1: O; 321.2

**CP(C)C(CO)OP(=O)(O)O**

- CP(C)C(CO)OP(=O)([O-])O: O; 320.4

**CS(=O)(=O)C(CO)OP(=O)(O)O**

- CS(=O)(=O)C(CO)OP(=O)([O-])O: O; 312.1
- [CH2-]S(=O)(=O)C(CO)OP(=O)(O)O: C; 343.5
- CS(=O)(=O)[C-](CO)OP(=O)(O)O: C; 345.1

**CSC(O)COP(=O)(O)O**

- CSC(O)COP(=O)([O-])O: O; 318.2

**C[Si](C)(C)C(CO)OP(=O)(O)O**

- C[Si](C)(C)C(CO)OP(=O)([O-])O: O; 322.2

**C[Si](C)(C)C(O)COP(=O)(O)O**

- C[Si](C)(C)C(O)COP(=O)([O-])O: O; 321.4

**Cc1ccc(C(CO)OP(=O)(O)O)cc1**

- Cc1ccc(C(CO)OP(=O)([O-])O)cc1: O; 320.8